Conformers, computed (isolated molecules, atoms numbered as in the SMILES, hydrogens last, ±0.1 kcal/mol)

**CN[C@]1(NC(=O)CC(C)C)O[C@H](NN)Oc2nnccc21**

conformer	shape	ΔE (kcal/mol)
1	C1-N2-C3-N4 -175°; N2-C3-N4-C5 176°; C3-N4-C5-O6 2°; N4-C5-C7-C8 -69°; C5-C7-C8-C9 -177°	0.00
2	C1-N2-C3-N4 -177°; N2-C3-N4-C5 54°; C3-N4-C5-O6 7°; N4-C5-C7-C8 -95°; C5-C7-C8-C9 63°; hydrogen bond N2-H···O6 2.20 Å	1.19
3	C1-N2-C3-N4 171°; N2-C3-N4-C5 72°; C3-N4-C5-O6 0°; N4-C5-C7-C8 -100°; C5-C7-C8-C9 -67°	1.57
4	C1-N2-C3-N4 -67°; N2-C3-N4-C5 -180°; C3-N4-C5-O6 -16°; N4-C5-C7-C8 137°; C5-C7-C8-C9 172°	2.45
5	C1-N2-C3-N4 54°; N2-C3-N4-C5 45°; C3-N4-C5-O6 0°; N4-C5-C7-C8 -101°; C5-C7-C8-C9 -66°; hydrogen bond N2-H···O6 2.26 Å; hydrogen bond N14-H···N2 2.09 Å	2.73

**CN[C@]1(NC(=O)c2cccnn2)CC[C@]2(Cl)C[C@@H]2C1**

conformer	shape	ΔE (kcal/mol)
1	C1-N2-C3-N4 -57°; N2-C3-N4-C5 -56°; C3-N4-C5-O6 -1°; N4-C5-C7-C8 177°	0.00
2	C1-N2-C3-N4 52°; N2-C3-N4-C5 52°; C3-N4-C5-O6 3°; N4-C5-C7-C8 -177°	1.00
3	C1-N2-C3-N4 57°; N2-C3-N4-C5 52°; C3-N4-C5-O6 2°; N4-C5-C7-C8 -179°; hydrogen bond N2-H···O6 2.28 Å	1.22
4	C1-N2-C3-N4 171°; N2-C3-N4-C5 -62°; C3-N4-C5-O6 -2°; N4-C5-C7-C8 176°; hydrogen bond N2-H···O6 2.28 Å	3.79
5	C1-N2-C3-N4 62°; N2-C3-N4-C5 -179°; C3-N4-C5-O6 3°; N4-C5-C7-C8 -179°	4.03